Enthalpies of isomers of C7H15NO3S2, computed (isolated molecules, 298.15 K, from a machine-learned potential, ±0.01 eV)

isomer: ΔH relative to the lowest isomer listed (eV)
CO[C@H]1CS[C@H](C)[C@@H](S(N)(=O)=O)C1: 0.000
CO[C@H]1CS[C@@H](C)[C@@H](S(N)(=O)=O)C1: 0.002
CO[C@H]1CS[C@H](C)[C@H](S(N)(=O)=O)C1: 0.009
CO[C@H]1CS[C@@H](C)[C@H](S(N)(=O)=O)C1: 0.027